# Enthalpies of homolysis (computed, isolated molecules, 298.15 K, ±0.02 eV)

## COC(=O)CNS(=O)(=O)CN(C)C

bond: radicals formed | enthalpy of homolysis (eV)
C-O: methyl radical, [CH3] + CN(C)CS(=O)(=O)NCC([O])=O | 3.735
C-O: methoxy radical, C[O] + CN(C)CS(=O)(=O)NC[C]=O | 4.315
C-C: CO[C]=O + [CH2]NS(=O)(=O)CN(C)C | 3.766
C-N: [CH2]C(=O)OC + CN(C)CS([NH])(=O)=O | 3.643
N-S: COC(=O)C[NH] + CN(C)C[S](=O)=O | 2.796
C-S: COC(=O)CN[S](=O)=O + [CH2]N(C)C | 2.798
C-N: [CH2]S(=O)(=O)NCC(=O)OC + C[N]C | 3.467
C-N: C[N]CS(=O)(=O)NCC(=O)OC + methyl radical, [CH3] | 3.453
C-H: [CH2]OC(=O)CNS(=O)(=O)CN(C)C + hydrogen atom, [H] | 4.317
C-H: COC(=O)[CH]NS(=O)(=O)CN(C)C + hydrogen atom, [H] | 3.655
N-H: COC(=O)C[N]S(=O)(=O)CN(C)C + hydrogen atom, [H] | 4.475
C-H: COC(=O)CNS(=O)(=O)[CH]N(C)C + hydrogen atom, [H] | 3.802
C-H: [CH2]N(C)CS(=O)(=O)NCC(=O)OC + hydrogen atom, [H] | 3.956

## COC(=O)CNS(=O)(=O)CNC(C)=O

C-O: methyl radical, [CH3] + CC(=O)NCS(=O)(=O)NCC([O])=O | 3.888
C-O: methoxy radical, C[O] + CC(=O)NCS(=O)(=O)NC[C]=O | 4.396
C-C: CO[C]=O + [CH2]NS(=O)(=O)CNC(C)=O | 3.847
C-N: [CH2]C(=O)OC + CC(=O)NCS([NH])(=O)=O | 3.733
N-S: COC(=O)C[NH] + CC(=O)NC[S](=O)=O | 3.242
C-S: COC(=O)CN[S](=O)=O + [CH2]NC(C)=O | 2.992
C-N: [CH2]S(=O)(=O)NCC(=O)OC + CC([NH])=O | 4.277
C-N: COC(=O)CNS(=O)(=O)C[NH] + acetyl radical, C[C]=O | 4.279
C-C: COC(=O)CNS(=O)(=O)CN[C]=O + methyl radical, [CH3] | 3.898
C-H: [CH2]OC(=O)CNS(=O)(=O)CNC(C)=O + hydrogen atom, [H] | 4.382
C-H: COC(=O)[CH]NS(=O)(=O)CNC(C)=O + hydrogen atom, [H] | 3.743
N-H: COC(=O)C[N]S(=O)(=O)CNC(C)=O + hydrogen atom, [H] | 4.624
C-H: COC(=O)CNS(=O)(=O)[CH]NC(C)=O + hydrogen atom, [H] | 3.979
N-H: COC(=O)CNS(=O)(=O)C[N]C(C)=O + hydrogen atom, [H] | 4.811
C-H: [CH2]C(=O)NCS(=O)(=O)NCC(=O)OC + hydrogen atom, [H] | 4.303

## COC(=O)CNS(=O)(=O)COC(C)=O

C-O: methyl radical, [CH3] + CC(=O)OCS(=O)(=O)NCC([O])=O | 3.963
C-O: methoxy radical, C[O] + CC(=O)OCS(=O)(=O)NC[C]=O | 4.489
C-C: CO[C]=O + [CH2]NS(=O)(=O)COC(C)=O | 3.900
C-N: [CH2]C(=O)OC + CC(=O)OCS([NH])(=O)=O | 3.844
N-S: COC(=O)C[NH] + CC(=O)OC[S](=O)=O | 3.315
C-S: COC(=O)CN[S](=O)=O + [CH2]OC(C)=O | 3.120
C-O: [CH2]S(=O)(=O)NCC(=O)OC + CC([O])=O | 3.851
C-O: COC(=O)CNS(=O)(=O)C[O] + acetyl radical, C[C]=O | 4.362
C-C: COC(=O)CNS(=O)(=O)CO[C]=O + methyl radical, [CH3] | 4.265
C-H: [CH2]OC(=O)CNS(=O)(=O)COC(C)=O + hydrogen atom, [H] | 4.357
C-H: COC(=O)[CH]NS(=O)(=O)COC(C)=O + hydrogen atom, [H] | 3.779
N-H: COC(=O)C[N]S(=O)(=O)COC(C)=O + hydrogen atom, [H] | 4.751
C-H: COC(=O)CNS(=O)(=O)[CH]OC(C)=O + hydrogen atom, [H] | 4.399
C-H: [CH2]C(=O)OCS(=O)(=O)NCC(=O)OC + hydrogen atom, [H] | 4.341

## COC(=O)CNS(=O)(=O)CS

C-O: methyl radical, [CH3] + [O]C(=O)CNS(=O)(=O)CS | 3.915
C-O: methoxy radical, C[O] + O=[C]CNS(=O)(=O)CS | 4.402
C-C: CO[C]=O + [CH2]NS(=O)(=O)CS | 3.845
C-N: [CH2]C(=O)OC + [NH]S(=O)(=O)CS | 3.752
N-S: COC(=O)C[NH] + O=[S](=O)CS | 3.301
C-S: COC(=O)CN[S](=O)=O + [CH2]S | 2.957
C-S: [CH2]S(=O)(=O)NCC(=O)OC + sulfanyl radical, [SH] | 3.329
C-H: [CH2]OC(=O)CNS(=O)(=O)CS + hydrogen atom, [H] | 4.341
C-H: COC(=O)[CH]NS(=O)(=O)CS + hydrogen atom, [H] | 3.755
N-H: COC(=O)C[N]S(=O)(=O)CS + hydrogen atom, [H] | 4.573
C-H: COC(=O)CNS(=O)(=O)[CH]S + hydrogen atom, [H] | 4.071
S-H: COC(=O)CNS(=O)(=O)C[S] + hydrogen atom, [H] | 3.834

## COC(=O)CNS(=O)(=O)CS(C)(=O)=O

C-O: methyl radical, [CH3] + CS(=O)(=O)CS(=O)(=O)NCC([O])=O | 3.889
C-O: methoxy radical, C[O] + CS(=O)(=O)CS(=O)(=O)NC[C]=O | 4.297
C-C: CO[C]=O + [CH2]NS(=O)(=O)CS(C)(=O)=O | 3.740
C-N: [CH2]C(=O)OC + CS(=O)(=O)CS([NH])(=O)=O | 3.737
N-S: COC(=O)C[NH] + CS(=O)(=O)C[S](=O)=O | 3.335
C-S: COC(=O)CN[S](=O)=O + [CH2]S(C)(=O)=O | 3.164
C-S: [CH2]S(=O)(=O)NCC(=O)OC + C[S](=O)=O | 3.020
C-S: COC(=O)CNS(=O)(=O)C[S](=O)=O + methyl radical, [CH3] | 3.186
C-H: [CH2]OC(=O)CNS(=O)(=O)CS(C)(=O)=O + hydrogen atom, [H] | 4.294
C-H: COC(=O)[CH]NS(=O)(=O)CS(C)(=O)=O + hydrogen atom, [H] | 3.719
N-H: COC(=O)C[N]S(=O)(=O)CS(C)(=O)=O + hydrogen atom, [H] | 4.614
C-H: COC(=O)CNS(=O)(=O)[CH]S(C)(=O)=O + hydrogen atom, [H] | 4.299
C-H: [CH2]S(=O)(=O)CS(=O)(=O)NCC(=O)OC + hydrogen atom, [H] | 4.544

## COC(=O)CNS(=O)(=O)CSC

C-O: methyl radical, [CH3] + CSCS(=O)(=O)NCC([O])=O | 3.937
C-O: methoxy radical, C[O] + CSCS(=O)(=O)NC[C]=O | 4.344
C-C: CO[C]=O + [CH2]NS(=O)(=O)CSC | 3.784
C-N: [CH2]C(=O)OC + CSCS([NH])(=O)=O | 3.752
N-S: COC(=O)C[NH] + CSC[S](=O)=O | 3.203
C-S: COC(=O)CN[S](=O)=O + [CH2]SC | 2.875
C-S: [CH2]S(=O)(=O)NCC(=O)OC + C[S] | 3.236
C-S: COC(=O)CNS(=O)(=O)C[S] + methyl radical, [CH3] | 3.232
C-H: [CH2]OC(=O)CNS(=O)(=O)CSC + hydrogen atom, [H] | 4.337
C-H: COC(=O)[CH]NS(=O)(=O)CSC + hydrogen atom, [H] | 3.688
N-H: COC(=O)C[N]S(=O)(=O)CSC + hydrogen atom, [H] | 4.513
C-H: COC(=O)CNS(=O)(=O)[CH]SC + hydrogen atom, [H] | 3.985
C-H: [CH2]SCS(=O)(=O)NCC(=O)OC + hydrogen atom, [H] | 4.116

## COC(=O)CNS(=O)(=O)Cc1ccccc1

C-O: methyl radical, [CH3] + [O]C(=O)CNS(=O)(=O)Cc1ccccc1 | 3.907
C-O: methoxy radical, C[O] + O=[C]CNS(=O)(=O)Cc1ccccc1 | 4.436
C-C: CO[C]=O + [CH2]NS(=O)(=O)Cc1ccccc1 | 3.922
C-N: [CH2]C(=O)OC + [NH]S(=O)(=O)Cc1ccccc1 | 3.736
N-S: COC(=O)C[NH] + O=[S](=O)Cc1ccccc1 | 3.288
C-S: COC(=O)CN[S](=O)=O + benzyl radical, [CH2]c1ccccc1 | 2.790
C-C: [CH2]S(=O)(=O)NCC(=O)OC + phenyl radical, [c]1ccccc1 | 4.634
C-H: [CH2]OC(=O)CNS(=O)(=O)Cc1ccccc1 + hydrogen atom, [H] | 4.380
C-H: COC(=O)[CH]NS(=O)(=O)Cc1ccccc1 + hydrogen atom, [H] | 3.716
N-H: COC(=O)C[N]S(=O)(=O)Cc1ccccc1 + hydrogen atom, [H] | 4.540
C-H: COC(=O)CNS(=O)(=O)[CH]c1ccccc1 + hydrogen atom, [H] | 3.949
C-H: COC(=O)CNS(=O)(=O)Cc1[c]cccc1 + hydrogen atom, [H] | 4.919
C-H: COC(=O)CNS(=O)(=O)Cc1c[c]ccc1 + hydrogen atom, [H] | 4.884
C-H: COC(=O)CNS(=O)(=O)Cc1cc[c]cc1 + hydrogen atom, [H] | 4.899

## COC(=O)CS(=O)(=O)NCC(=O)O

C-O: methyl radical, [CH3] + [O]C(=O)CS(=O)(=O)NCC(=O)O | 3.923
C-O: methoxy radical, C[O] + O=[C]CS(=O)(=O)NCC(=O)O | 4.383
C-C: CO[C]=O + [CH2]S(=O)(=O)NCC(=O)O | 4.071
C-S: [CH2]C(=O)OC + O=C(O)CN[S](=O)=O | 2.992
N-S: COC(=O)C[S](=O)=O + [NH]CC(=O)O | 3.333
C-N: COC(=O)CS([NH])(=O)=O + [CH2]C(=O)O | 3.767
C-C: [CH2]NS(=O)(=O)CC(=O)OC + O=[C]O | 3.775
C-O: COC(=O)CS(=O)(=O)NC[C]=O + hydroxyl radical, [OH] | 4.749
C-H: [CH2]OC(=O)CS(=O)(=O)NCC(=O)O + hydrogen atom, [H] | 4.350
C-H: COC(=O)[CH]S(=O)(=O)NCC(=O)O + hydrogen atom, [H] | 4.278
N-H: COC(=O)CS(=O)(=O)[N]CC(=O)O + hydrogen atom, [H] | 4.582
C-H: COC(=O)CS(=O)(=O)N[CH]C(=O)O + hydrogen atom, [H] | 3.802
O-H: COC(=O)CS(=O)(=O)NCC([O])=O + hydrogen atom, [H] | 4.855